Conformers, computed (gas phase, atoms numbered as in the SMILES, hydrogens last, ±0.1 kcal/mol)

COC(=O)[C@H](Sc1ccccc1)c1ccoc1:

{"conformer": "1", "shape": "C1-O2-C3-O4 -2°; O2-C3-C5-S6 -91°; C3-C5-S6-C7 -73°; C5-S6-C7-C8 -85°; C3-C5-C13-C14 -162°", "relative_energy_kcal_per_mol": 0.00}
{"conformer": "2", "shape": "C1-O2-C3-O4 -3°; O2-C3-C5-S6 -90°; C3-C5-S6-C7 -78°; C5-S6-C7-C8 89°; C3-C5-C13-C14 -161°", "relative_energy_kcal_per_mol": 0.02}
{"conformer": "3", "shape": "C1-O2-C3-O4 -3°; O2-C3-C5-S6 -110°; C3-C5-S6-C7 50°; C5-S6-C7-C8 -94°; C3-C5-C13-C14 53°", "relative_energy_kcal_per_mol": 1.32}
{"conformer": "4", "shape": "C1-O2-C3-O4 -3°; O2-C3-C5-S6 -105°; C3-C5-S6-C7 56°; C5-S6-C7-C8 84°; C3-C5-C13-C14 -156°", "relative_energy_kcal_per_mol": 1.42}
{"conformer": "5", "shape": "C1-O2-C3-O4 0°; O2-C3-C5-S6 56°; C3-C5-S6-C7 166°; C5-S6-C7-C8 -96°; C3-C5-C13-C14 61°", "relative_energy_kcal_per_mol": 1.88}

COC(=O)[C@H]([Si](C)(C)N1CCCC1)S(=O)(=O)NC#C[C@H](C)C(C)=O:

{"conformer": "1", "shape": "C1-O2-C3-O4 0°; O2-C3-C5-Si6 -70°; C3-C5-Si6-C7 86°; C5-Si6-N9-C10 93°; C3-C5-S14-O15 -155°; hydrogen bond N17-H···O4 2.27 Å", "relative_energy_kcal_per_mol": 0.00}
{"conformer": "2", "shape": "C1-O2-C3-O4 1°; O2-C3-C5-Si6 -74°; C3-C5-Si6-C7 88°; C5-Si6-N9-C10 -75°; C3-C5-S14-O15 72°", "relative_energy_kcal_per_mol": 0.92}
{"conformer": "3", "shape": "C1-O2-C3-O4 0°; O2-C3-C5-Si6 -75°; C3-C5-Si6-C7 89°; C5-Si6-N9-C10 -74°; C3-C5-S14-O15 -155°", "relative_energy_kcal_per_mol": 2.37}
{"conformer": "4", "shape": "C1-O2-C3-O4 0°; O2-C3-C5-Si6 -86°; C3-C5-Si6-C7 -34°; C5-Si6-N9-C10 -70°; C3-C5-S14-O15 -50°; hydrogen bond N17-H···O4 2.08 Å", "relative_energy_kcal_per_mol": 3.81}
{"conformer": "5", "shape": "C1-O2-C3-O4 -3°; O2-C3-C5-Si6 92°; C3-C5-Si6-C7 -46°; C5-Si6-N9-C10 114°; C3-C5-S14-O15 -51°", "relative_energy_kcal_per_mol": 3.89}

COC(=O)[C@H](c1c(F)cc([C@H](C)CC(=O)O)cc1F)S(C)(=O)=O:

{"conformer": "1", "shape": "C1-O2-C3-O4 -2°; O2-C3-C5-C6 -58°; C3-C5-C6-C7 -41°; C9-C10-C11-C12 48°; C10-C11-C13-C14 -64°", "relative_energy_kcal_per_mol": 0.00}
{"conformer": "2", "shape": "C1-O2-C3-O4 -4°; O2-C3-C5-C6 -41°; C3-C5-C6-C7 -43°; C9-C10-C11-C12 -121°; C10-C11-C13-C14 -65°", "relative_energy_kcal_per_mol": 0.47}
{"conformer": "3", "shape": "C1-O2-C3-O4 -3°; O2-C3-C5-C6 -41°; C3-C5-C6-C7 -44°; C9-C10-C11-C12 61°; C10-C11-C13-C14 -167°", "relative_energy_kcal_per_mol": 0.72}
{"conformer": "4", "shape": "C1-O2-C3-O4 -3°; O2-C3-C5-C6 -40°; C3-C5-C6-C7 139°; C9-C10-C11-C12 -117°; C10-C11-C13-C14 -177°", "relative_energy_kcal_per_mol": 1.46}
{"conformer": "5", "shape": "C1-O2-C3-O4 -3°; O2-C3-C5-C6 -38°; C3-C5-C6-C7 -44°; C9-C10-C11-C12 -154°; C10-C11-C13-C14 -177°", "relative_energy_kcal_per_mol": 1.72}

COC(=O)[C@H](c1cc(/C=N/O)ccn1)C1CCCC1:

{"conformer": "1", "shape": "C1-O2-C3-O4 0°; O2-C3-C5-C6 -109°; C3-C5-C6-C7 -52°; C7-C8-C9-N10 -178°; C9-N10-O11-H26 -180°", "relative_energy_kcal_per_mol": 0.00}
{"conformer": "2", "shape": "C1-O2-C3-O4 -1°; O2-C3-C5-C6 -107°; C3-C5-C6-C7 -54°; C7-C8-C9-N10 -180°; C9-N10-O11-H26 180°", "relative_energy_kcal_per_mol": 0.00}
{"conformer": "3", "shape": "C1-O2-C3-O4 -1°; O2-C3-C5-C6 -92°; C3-C5-C6-C7 -50°; C7-C8-C9-N10 -1°; C9-N10-O11-H26 180°", "relative_energy_kcal_per_mol": 0.56}
{"conformer": "4", "shape": "C1-O2-C3-O4 -1°; O2-C3-C5-C6 -106°; C3-C5-C6-C7 -53°; C7-C8-C9-N10 -2°; C9-N10-O11-H26 -180°", "relative_energy_kcal_per_mol": 0.56}

COC(=O)[C@H](c1cc(/C=N\O)ccn1)C1CCCC1:

{"conformer": "1", "shape": "C1-O2-C3-O4 0°; O2-C3-C5-C6 -113°; C3-C5-C6-C7 -52°; C7-C8-C9-N10 -177°; C9-N10-O11-H26 180°", "relative_energy_kcal_per_mol": 0.00}
{"conformer": "2", "shape": "C1-O2-C3-O4 -1°; O2-C3-C5-C6 -110°; C3-C5-C6-C7 -51°; C7-C8-C9-N10 -176°; C9-N10-O11-H26 180°", "relative_energy_kcal_per_mol": 0.01}
{"conformer": "3", "shape": "C1-O2-C3-O4 -1°; O2-C3-C5-C6 -106°; C3-C5-C6-C7 -52°; C7-C8-C9-N10 180°; C9-N10-O11-H26 -180°", "relative_energy_kcal_per_mol": 0.26}
{"conformer": "4", "shape": "C1-O2-C3-O4 -2°; O2-C3-C5-C6 -62°; C3-C5-C6-C7 129°; C7-C8-C9-N10 4°; C9-N10-O11-H26 180°", "relative_energy_kcal_per_mol": 0.92}

COC(=O)[C@H](c1cc[nH]n1)[C@H]1CO1:

{"conformer": "1", "shape": "C1-O2-C3-O4 0°; O2-C3-C5-C6 -101°; C3-C5-C6-C7 -45°; C3-C5-C11-C12 -148°", "relative_energy_kcal_per_mol": 0.00}
{"conformer": "2", "shape": "C1-O2-C3-O4 0°; O2-C3-C5-C6 90°; C3-C5-C6-C7 51°; C3-C5-C11-C12 -139°", "relative_energy_kcal_per_mol": 1.09}
{"conformer": "3", "shape": "C1-O2-C3-O4 -5°; O2-C3-C5-C6 -73°; C3-C5-C6-C7 164°; C3-C5-C11-C12 103°", "relative_energy_kcal_per_mol": 1.10}
{"conformer": "4", "shape": "C1-O2-C3-O4 1°; O2-C3-C5-C6 -150°; C3-C5-C6-C7 -63°; C3-C5-C11-C12 -16°", "relative_energy_kcal_per_mol": 1.91}